Distorted molecules, calculated positions (Å) and forces (eV/Å, ±0.009). Atoms in the order of the SMILES, hydrogens last

**CP(C)[C@@H]1C(=O)OC[C@@H]1C(=O)O**

Energy above the relaxed shape: 2.997 eV

atom  x (Å)   y (Å)   z (Å)   Fx (eV/Å)  Fy (eV/Å)  Fz (eV/Å)
C1    -0.562  0.912   2.578   -2.612     -4.074     -3.377
P2    0.332   0.867   0.908   1.091      3.416      2.941
C3    1.616   -0.340  1.204   -1.651     -3.722     2.575
C4    -0.907  0.101   -0.013  -3.203     2.098      -5.362
C5    -1.159  -1.259  0.182   -1.950     -5.733     5.883
O6    -1.690  -1.841  1.173   0.484      2.545      -2.237
O7    -0.524  -2.070  -0.609  1.026      -0.383     -2.285
C8    0.137   -1.315  -1.644  -0.222     -2.769     -1.723
C9    -0.481  0.033   -1.645  1.199      -1.500     4.101
C10   0.501   1.010   -1.881  1.191      6.388      -3.660
O11   1.689   0.997   -2.026  -0.174     -1.037     0.860
O12   -0.170  2.287   -2.318  -1.145     -3.894     1.630
H13   -0.014  1.151   3.381   2.093      1.468      2.699
H14   -1.005  -0.141  2.800   1.123      1.216      -0.451
H15   -1.503  1.414   2.458   -0.055     1.096      0.038
H16   1.013   -1.336  1.581   1.411      1.973      -0.725
H17   2.199   -0.080  2.151   -0.342     -0.072     -1.780
H18   2.132   -0.706  0.322   0.608      0.608      0.214
H19   -1.888  0.658   -0.134  1.281      -0.200     1.097
H20   1.200   -1.358  -1.435  0.060      0.426      -0.038
H21   -0.029  -1.890  -2.610  0.180      0.769      1.109
H22   -1.271  0.164   -2.283  -2.106     0.237      -1.229
H23   0.506   2.892   -2.505  1.712      1.143      -0.283

**CC#CC(=S)CF**

Energy above the relaxed shape: 3.192 eV

atom  x (Å)   y (Å)   z (Å)   Fx (eV/Å)  Fy (eV/Å)  Fz (eV/Å)
C1    0.908   -2.316  0.908   0.035      -0.139     -0.054
C2    0.599   -1.056  0.251   0.044      0.040      -0.015
C3    0.352   -0.004  -0.296  -0.974     2.411      -0.850
C4    -0.047  1.606   -1.090  -0.592     -9.439     7.556
S5    0.920   1.874   -2.123  5.561      3.326      -7.226
C6    -1.196  1.943   -0.417  -3.788     3.302      0.612
F7    -1.512  1.582   0.875   1.011      -0.311     -0.746
H8    0.537   -2.316  1.930   0.017      -0.016     0.029
H9    1.982   -2.487  0.923   0.008      -0.033     0.041
H10   0.440   -3.142  0.375   0.016      -0.032     0.033
H11   -2.033  1.668   -1.060  -0.161     0.107      0.108
H12   -1.042  3.019   -0.457  -1.177     0.786      0.512